## Acidities (computed, isolated molecules, 298.15 K, machine-learned potential, ±0.5 kcal/mol)

### O=CC1CCCC1=O

| ion formed | atom | deprotonation enthalpy (kcal/mol) |
| --- | --- | --- |
| O=C[C-]1CCCC1=O | C | 337.2 |
| O=CC1CC[CH-]C1=O | C | 357.1 |

### C#CC1CC(C#N)CCC1=O

| ion formed | atom | deprotonation enthalpy (kcal/mol) |
| --- | --- | --- |
| C#C[C-]1CC(C#N)CCC1=O | C | 341.5 |
| C#CC1CC(C#N)C[CH-]C1=O | C | 352.4 |
| [C-]#CC1CC(C#N)CCC1=O | C | 361.4 |
| C#CC1C[C-](C#N)CCC1=O | C | 361.7 |

### C#CC1CC(C(=O)O)CCC1=O

| ion formed | atom | deprotonation enthalpy (kcal/mol) |
| --- | --- | --- |
| C#CC1CC(C(=O)[O-])CCC1=O | O | 337.3 |
| C#C[C-]1CC(C(=O)O)CCC1=O | C | 347.1 |
| C#CC1C[C-](C(=O)O)CCC1=O | C | 356.6 |
| C#CC1CC(C(=O)O)C[CH-]C1=O | C | 362.3 |
| [C-]#CC1CC(C(=O)O)CCC1=O | C | 366.3 |

### C#CC1CC(C(C)(C)C)CCC1=O

| ion formed | atom | deprotonation enthalpy (kcal/mol) |
| --- | --- | --- |
| C#C[C-]1CC(C(C)(C)C)CCC1=O | C | 351.0 |
| C#CC1CC(C(C)(C)C)C[CH-]C1=O | C | 363.6 |
| [C-]#CC1CC(C(C)(C)C)CCC1=O | C | 370.1 |

### C#CC1CC(C(C)C)CCC1=O

| ion formed | atom | deprotonation enthalpy (kcal/mol) |
| --- | --- | --- |
| C#C[C-]1CC(C(C)C)CCC1=O | C | 351.2 |
| C#CC1CC(C(C)C)C[CH-]C1=O | C | 363.8 |
| [C-]#CC1CC(C(C)C)CCC1=O | C | 370.4 |

### C#CC1CC(C(F)(F)F)CCC1=O

| ion formed | atom | deprotonation enthalpy (kcal/mol) |
| --- | --- | --- |
| C#C[C-]1CC(C(F)(F)F)CCC1=O | C | 344.7 |
| C#CC1CC(C(F)(F)F)C[CH-]C1=O | C | 355.9 |
| [C-]#CC1CC(C(F)(F)F)CCC1=O | C | 364.4 |